# Calculated effects of one substituent (isolated molecules, 298.15 K, machine-learned potential, ±3 kJ/mol)

## Bond dissociation enthalpy

substituent	molecule	product	bond dissociation enthalpy (kJ/mol)
phenyl	CC(C)N1CCN(c2ccccc2)CC1	CC(C)N1[CH]CN(c2ccccc2)CC1 + [H]	359
benzyl	CC(C)N1CCN(Cc2ccccc2)CC1	CC(C)N1[CH]CN(Cc2ccccc2)CC1 + [H]	370
carbamoyl	CC(C)N1CCN(C(N)=O)CC1	CC(C)N1[CH]CN(C(N)=O)CC1 + [H]	383
bromo	CC(C)N1CCN(Br)CC1	CC(C)N1[CH]CN(Br)CC1 + [H]	383
acetyl	CC(=O)N1CCN(C(C)C)CC1	CC(=O)N1C[CH]N(C(C)C)CC1 + [H]	383
hydroxy	CC(C)N1CCN(O)CC1	CC(C)N1[CH]CN(O)CC1 + [H]	384
methyl	CC(C)N1CCN(C)CC1	CC(C)N1[CH]CN(C)CC1 + [H]	385
methoxycarbonyl	COC(=O)N1CCN(C(C)C)CC1	COC(=O)N1C[CH]N(C(C)C)CC1 + [H]	385

## Deprotonation enthalpy

substituent	molecule	product	deprotonation enthalpy (kJ/mol)
nitro	CC(=O)ON1CCC([N+](=O)[O-])CC1=O	CC(=O)ON1CC[C-]([N+](=O)[O-])CC1=O	1442
formyl	CC(=O)ON1CCC(C=O)CC1=O	CC(=O)ON1CC[C-](C=O)CC1=O	1467
acetyl	CC(=O)ON1CCC(C(C)=O)CC1=O	CC(=O)ON1CC[C-](C(C)=O)CC1=O	1488
carboxy	CC(=O)ON1CCC(C(=O)O)CC1=O	CC(=O)ON1CC[C-](C(=O)O)CC1=O	1493
methylsulfonyl	CC(=O)ON1CCC(S(C)(=O)=O)CC1=O	CC(=O)ON1CC[C-](S(C)(=O)=O)CC1=O	1504
methoxycarbonyl	COC(=O)C1CCN(OC(C)=O)C(=O)C1	COC(=O)[C-]1CCN(OC(C)=O)C(=O)C1	1506
cyano	CC(=O)ON1CCC(C#N)CC1=O	CC(=O)ON1CC[C-](C#N)CC1=O	1508
carbamoyl	CC(=O)ON1CCC(C(N)=O)CC1=O	CC(=O)ON1CC[C-](C(N)=O)CC1=O	1515

## Proton affinity

substituent	molecule	product	proton affinity (kJ/mol)
nitro	COP(=O)(OC)Oc1ncccc1[N+](=O)[O-]	COP(=O)(OC)Oc1[nH+]cccc1[N+](=O)[O-]	917
methylsulfonyl	COP(=O)(OC)Oc1ncccc1S(C)(=O)=O	COP(=O)(OC)Oc1[nH+]cccc1S(C)(=O)=O	926
carbamoyl	COP(=O)(OC)Oc1ncccc1C(N)=O	COP(=O)(OC)Oc1[nH+]cccc1C(N)=O	936
chloro	COP(=O)(OC)Oc1ncccc1Cl	COP(=O)(OC)Oc1[nH+]cccc1Cl	944
H	COP(=O)(OC)Oc1ccccn1	COP(=O)(OC)Oc1cccc[nH+]1	961
acetoxy	COP(=O)(OC)Oc1ncccc1OC(C)=O	COP(=O)(OC)Oc1[nH+]cccc1OC(C)=O	964
cyclopropyl	COP(=O)(OC)Oc1ncccc1C1CC1	COP(=O)(OC)Oc1[nH+]cccc1C1CC1	973